Bond lengths and angles (computed, isolated molecules, atoms numbered as in the SMILES, hydrogens last)

**O=C(O)/C=C\C(=O)Cc1ccncc1**

bond,length (Å)
O1=C2,1.206
C2-O3,1.324
C2-C4,1.502
C4=C5,1.344
C5-C6,1.481
C6=O7,1.221
C6-C8,1.511
C8-C9,1.509
C9:C10,1.393
C10:C11,1.389
C11:N12,1.336
N12:C13,1.334
C13:C14,1.391
C14:C9,1.390
O3-H15,0.982
C4-H16,1.082
C5-H17,1.083
C8-H18,1.091
C8-H19,1.088
C10-H20,1.082
C11-H21,1.082
C13-H22,1.082
C14-H23,1.082

angle,value (degrees)
O1-C2-O3,122.0
O1-C2-C4,117.8
O3-C2-C4,120.2
C2-C4-C5,133.3
C4-C5-C6,129.7
C5-C6-O7,124.2
C5-C6-C8,115.5
O7-C6-C8,120.2
C6-C8-C9,109.9
C8-C9-C10,120.5
C8-C9-C14,121.9
C10-C9-C14,117.6
C9-C10-C11,119.0
C10-C11-N12,123.8

**O=C(O)CC(=O)/C=C\Br**

bond,length (Å)
O1=C2,1.201
C2-O3,1.345
C2-C4,1.505
C4-C5,1.512
C5=O6,1.214
C5-C7,1.482
C7=C8,1.334
C8-Br9,1.878
O3-H10,0.966
C4-H11,1.089
C4-H12,1.089
C7-H13,1.083
C8-H14,1.078

angle,value (degrees)
O1-C2-O3,123.3
O1-C2-C4,125.4
O3-C2-C4,111.2
C2-C4-C5,112.1
C4-C5-O6,119.6
C4-C5-C7,122.4
O6-C5-C7,118.0
C5-C7-C8,132.3
C7-C8-Br9,128.2

**O=C(O)CC(=O)/C=C\OC(F)(F)F**

bond,length (Å)
O1=C2,1.202
C2-O3,1.345
C2-C4,1.505
C4-C5,1.514
C5=O6,1.214
C5-C7,1.477
C7=C8,1.332
C8-O9,1.377
O9-C10,1.356
C10-F11,1.328
C10-F12,1.315
C10-F13,1.331
O3-H14,0.966
C4-H15,1.089
C4-H16,1.089
C7-H17,1.080
C8-H18,1.080

angle,value (degrees)
O1-C2-O3,123.3
O1-C2-C4,125.5
O3-C2-C4,111.2
C2-C4-C5,112.2
C4-C5-O6,120.1
C4-C5-C7,120.8
O6-C5-C7,119.1
C5-C7-C8,128.8
C7-C8-O9,122.1
C8-O9-C10,115.7
O9-C10-F11,111.9
O9-C10-F12,107.6
O9-C10-F13,111.8
F11-C10-F12,109.2

**O=C(O)C/C=C\C(=O)CC(F)F**

bond,length (Å)
O1=C2,1.203
C2-O3,1.346
C2-C4,1.505
C4-C5,1.493
C5=C6,1.340
C6-C7,1.475
C7=O8,1.217
C7-C9,1.516
C9-C10,1.504
C10-F11,1.361
C10-F12,1.358
O3-H13,0.965
C4-H14,1.091
C4-H15,1.090
C5-H16,1.083
C6-H17,1.082
C9-H18,1.090
C9-H19,1.092
C10-H20,1.086

angle,value (degrees)
O1-C2-O3,122.8
O1-C2-C4,126.2
O3-C2-C4,111.0
C2-C4-C5,112.1
C4-C5-C6,126.0
C5-C6-C7,124.2
C6-C7-O8,123.0
C6-C7-C9,115.9
O8-C7-C9,121.1
C7-C9-C10,112.4
C9-C10-F11,109.4
C9-C10-F12,109.6
F11-C10-F12,107.0

**O=C(O)C/C=C/C(=O)CCO**

bond,length (Å)
O1=C2,1.202
C2-O3,1.346
C2-C4,1.507
C4-C5,1.492
C5=C6,1.336
C6-C7,1.478
C7=O8,1.220
C7-C9,1.512
C9-C10,1.519
C10-O11,1.413
O3-H12,0.966
C4-H13,1.094
C4-H14,1.089
C5-H15,1.082
C6-H16,1.084
C9-H17,1.093
C9-H18,1.093
C10-H19,1.093
C10-H20,1.088
O11-H21,0.962

angle,value (degrees)
O1-C2-O3,123.1
O1-C2-C4,125.7
O3-C2-C4,111.2
C2-C4-C5,112.1
C4-C5-C6,123.3
C5-C6-C7,124.2
C6-C7-O8,119.2
C6-C7-C9,119.7
O8-C7-C9,121.1
C7-C9-C10,112.0
C9-C10-O11,112.1

**O=C(O)C/C=C\C(=O)CCO**

bond,length (Å)
O1=C2,1.199
C2-O3,1.336
C2-C4,1.529
C4-C5,1.499
C5=C6,1.342
C6-C7,1.473
C7=O8,1.228
C7-C9,1.506
C9-C10,1.517
C10-O11,1.413
O3-H12,0.976
C4-H13,1.089
C4-H14,1.086
C5-H15,1.083
C6-H16,1.082
C9-H17,1.093
C9-H18,1.094
C10-H19,1.087
C10-H20,1.092
O11-H21,0.961

angle,value (degrees)
O1-C2-O3,122.1
O1-C2-C4,123.0
O3-C2-C4,114.9
C2-C4-C5,110.6
C4-C5-C6,127.4
C5-C6-C7,125.0
C6-C7-O8,122.5
C6-C7-C9,116.7
O8-C7-C9,120.8
C7-C9-C10,113.0
C9-C10-O11,111.9